Computed electron affinities of radicals (gas phase, 298.15 K, machine-learned potential, ±0.6 kcal/mol)

{"radical": "O=C([CH]C1CO1)OC(=O)CC(F)(F)F", "anion": "O=C([CH-]C1CO1)OC(=O)CC(F)(F)F", "electron_affinity_kcal_per_mol": 70.0}
{"radical": "O=C([CH]C(F)(F)F)OC(=O)CC1CO1", "anion": "O=C([CH-]C(F)(F)F)OC(=O)CC1CO1", "electron_affinity_kcal_per_mol": 78.5}
{"radical": "COc1cc(CC2=CC=N[N]2)c(CNc2ncncn2)cc1Cl", "anion": "COc1cc(Cc2ccn[n-]2)c(CNc2ncncn2)cc1Cl", "electron_affinity_kcal_per_mol": 84.2}
{"radical": "COc1cc(Cc2ccn[nH]2)c(C[N]c2ncncn2)cc1Cl", "anion": "COc1cc(Cc2ccn[nH]2)c(C[N-]c2ncncn2)cc1Cl", "electron_affinity_kcal_per_mol": 87.2}
{"radical": "Cc1ccc([SiH2][CH]C(N)=O)cc1", "anion": "Cc1ccc([SiH2][CH-]C(N)=O)cc1", "electron_affinity_kcal_per_mol": 52.6}
{"radical": "O=CC1=C[N]c2cc(S)ccc21", "anion": "O=Cc1c[n-]c2cc(S)ccc12", "electron_affinity_kcal_per_mol": 75.9}
{"radical": "O=Cc1c[nH]c2cc([S])ccc12", "anion": "O=Cc1c[nH]c2cc([S-])ccc12", "electron_affinity_kcal_per_mol": 56.6}
{"radical": "Cc1ccc(CC(=O)[CH]C(O)B(O)O)cc1", "anion": "Cc1ccc(CC(=O)[CH-]C(O)B(O)O)cc1", "electron_affinity_kcal_per_mol": 60.3}
{"radical": "Cc1ccc(CC(=O)CC([O])B(O)O)cc1", "anion": "Cc1ccc(CC(=O)CC([O-])B(O)O)cc1", "electron_affinity_kcal_per_mol": 55.4}
{"radical": "Cc1ccc(CC(=O)CC(O)B([O])O)cc1", "anion": "Cc1ccc(CC(=O)CC(O)B([O-])O)cc1", "electron_affinity_kcal_per_mol": 78.5}
{"radical": "CN(C)C(=O)[CH]CF", "anion": "CN(C)C(=O)[CH-]CF", "electron_affinity_kcal_per_mol": 45.4}